Conformers, calculated (isolated molecules, atoms numbered as in the SMILES, hydrogens last, from a machine-learned potential, ±0.1 kcal/mol):

**CCc1ccnc(C(F)(F)F)c1**

conformer	shape	relative energy (kcal/mol)
1	C1-C2-C3-C4 93°; N6-C7-C8-F9 180°	0.00
2	C1-C2-C3-C4 85°; N6-C7-C8-F9 178°	0.02
3	C1-C2-C3-C4 -30°; N6-C7-C8-F9 -114°	1.54

**C/N=C(/CO)c1ccc(N)cc1**

conformer	shape	relative energy (kcal/mol)
1	N2-C3-C4-O5 -3°; C3-C4-O5-H18 3°; N2-C3-C6-C7 -56°; C8-C9-N10-H21 -158°; hydrogen bond O5-H···N2 1.96 Å	0.00
2	N2-C3-C4-O5 -3°; C3-C4-O5-H18 3°; N2-C3-C6-C7 -55°; C8-C9-N10-H21 26°; hydrogen bond O5-H···N2 1.96 Å	0.04
3	N2-C3-C4-O5 121°; C3-C4-O5-H18 -63°; N2-C3-C6-C7 -52°; C8-C9-N10-H21 -26°	5.05

**C/N=C(\CO)c1ccc(N)cc1**

conformer	shape	relative energy (kcal/mol)
1	N2-C3-C4-O5 -105°; C3-C4-O5-H18 51°; N2-C3-C6-C7 -11°; C8-C9-N10-H21 27°	0.00
2	N2-C3-C4-O5 61°; C3-C4-O5-H18 60°; N2-C3-C6-C7 -19°; C8-C9-N10-H21 158°	0.81
3	N2-C3-C4-O5 -62°; C3-C4-O5-H18 -173°; N2-C3-C6-C7 -157°; C8-C9-N10-H21 26°	1.89

**C#Cn1nc2c(/C(=N/O)OC)ccc(C(C)(C)C)c2n1**

conformer	shape	relative energy (kcal/mol)
1	C5-C6-C7-N8 144°; C7-N8-O9-H22 180°; C6-C7-O10-C11 135°; C13-C14-C15-C16 0°	0.00
2	C5-C6-C7-N8 135°; C7-N8-O9-H22 1°; C6-C7-O10-C11 -39°; C13-C14-C15-C16 0°	0.34
3	C5-C6-C7-N8 11°; C7-N8-O9-H22 178°; C6-C7-O10-C11 -136°; C13-C14-C15-C16 -120°	0.51
4	C5-C6-C7-N8 -126°; C7-N8-O9-H22 -178°; C6-C7-O10-C11 21°; C13-C14-C15-C16 0°	0.76

**C[C@@H]1CC[C@H](S)CC1**

conformer	shape	relative energy (kcal/mol)
1	C4-C5-S6-H18 -63°; C1 on C2 axial; S6 on C5 equatorial	0.00
2	C4-C5-S6-H18 58°; C1 on C2 axial; S6 on C5 equatorial	0.18
3	C4-C5-S6-H18 64°	4.70
4	C4-C5-S6-H18 -65°	4.77
5	C4-C5-S6-H18 55°	5.06

**Cc1nnc([C@H](O)[C@H]2CCCC[C@@H](C(F)(F)F)CC2)o1**

conformer	shape	relative energy (kcal/mol)
1	N4-C5-C6-O7 -1°; C5-C6-O7-H25 6°; C5-C6-C8-C9 59°; C12-C13-C14-F15 -61°; hydrogen bond O7-H···N4 2.14 Å	0.00
2	N4-C5-C6-O7 29°; C5-C6-O7-H25 -21°; C5-C6-C8-C9 -62°; C12-C13-C14-F15 -60°; hydrogen bond O7-H···N4 2.25 Å	0.48
3	N4-C5-C6-O7 2°; C5-C6-O7-H25 2°; C5-C6-C8-C9 55°; C12-C13-C14-F15 -61°; hydrogen bond O7-H···N4 2.14 Å	1.24
4	N4-C5-C6-O7 -121°; C5-C6-O7-H25 -63°; C5-C6-C8-C9 -178°; C12-C13-C14-F15 -61°	1.63
5	N4-C5-C6-O7 -132°; C5-C6-O7-H25 -53°; C5-C6-C8-C9 -58°; C12-C13-C14-F15 59°	1.86